## Enthalpies of isomers (calculated, gas phase, 298.15 K, machine-learned potential, ±0.9 kJ/mol)

### C10H17BrS

| isomer | enthalpy above the lowest of these (kJ/mol) |
| --- | --- |
| BrCS[C@]12CCCC[C@H]1CCC2 | 0 |
| BrCS[C@]12CCCC[C@@H]1CCC2 | 5 |

### C7H9NO4

| isomer | enthalpy above the lowest of these (kJ/mol) |
| --- | --- |
| CC(=O)CC(=O)/C=C/C[N+](=O)[O-] | 0 |
| CC(=O)CC(=O)/C=C\C[N+](=O)[O-] | 3 |

### C9H11NO3

| isomer | enthalpy above the lowest of these (kJ/mol) |
| --- | --- |
| CC/C=N\OC(=O)Cc1ccco1 | 2 |
| CC/C=N/OC(=O)Cc1ccco1 | 0 |